Reaction thermochemistry, calculated (isolated molecules, 298.15 K, ±0.03 eV)

reaction: type | reaction enthalpy (eV)
- COP(OC)OCC#N + methane, C = hydrogen cyanide, C#N + CCOP(OC)OC: exchange of groups with methane | 0.202
- COP(OC)OCC=O + hydroxylamine, NO = COP(OC)OCC=NO + water, O: oxime formation | -0.550
- COP(OC)OCCF + chlorine, ClCl = COP(OC)OC(Cl)CF + hydrogen chloride, Cl: chlorination of a saturated carbon | -1.309
- COP(OC)OCCN + methane, C = CCOP(OC)OC + methylamine, CN: exchange of groups with methane | 0.216
- COP(OC)OCCO + chlorine, ClCl = COP(OC)OC(Cl)CO + hydrogen chloride, Cl: chlorination of a saturated carbon | -1.355
- COP(OC)OCCl + water, O = COP(OC)OCO + hydrogen chloride, Cl: exchange of chlorine for hydroxyl | -0.021